## Isomers, computed (isolated molecules, 298.15 K)

### C8H6BrClO (±0.5 kcal/mol)

isomer                ΔH relative to the lowest isomer listed (kcal/mol)
O=C(CCl)c1cccc(Br)c1  7.8
O=C(CBr)c1cccc(Cl)c1  6.0
O=C(CBr)c1ccc(Cl)cc1  5.5
O=C(Br)Cc1ccc(Cl)cc1  0.0

### C7H15NO3S (±0.2 kcal/mol)

isomer                            ΔH relative to the lowest isomer listed (kcal/mol)
CO[C@@H]1CCC[C@H](S(C)(=O)=O)N1   1.9
CO[C@@H]1CCC[C@@H](S(C)(=O)=O)N1  0.0

### C10H22N4O4 (±0.3 kcal/mol)

isomer                                  ΔH relative to the lowest isomer listed (kcal/mol)
CN(O)C1(N(N)[C@@H](/C=N/O)C(O)O)CCCCC1  0.2
CN(O)C1(N(N)[C@@H](/C=N\O)C(O)O)CCCCC1  0.0

### C17H17N5O2 (±0.3 kcal/mol)

isomer                                                ΔH relative to the lowest isomer listed (kcal/mol)
O[C@@H]1COC[C@@H]1[C@@H](/C=C\n1ncc2nccnc21)c1cccnc1  2.6
O[C@@H]1COC[C@@H]1[C@H](/C=C/n1ncc2nccnc21)c1cccnc1   1.3
O[C@@H]1COC[C@@H]1[C@@H](/C=C/n1ncc2nccnc21)c1cccnc1  1.0
O[C@@H]1COC[C@@H]1[C@H](/C=C\n1ncc2nccnc21)c1cccnc1   0.0

### C5H9NO2 (±0.4 kcal/mol)

isomer                   ΔH relative to the lowest isomer listed (kcal/mol)
CC/C=C(\C)[N+](=O)[O-]   65.0
N[C@@H](C=O)C[C@@H]1CO1  32.8
C=C(N)CO/C=C\O           31.6
C#CCCC(N)(O)O            25.7
COC[C@@H](O)CC#N         14.7
CC(=O)NC[C@@H]1CO1       13.7
OCCC1=NCCO1              5.6
CO/C(C)=C/C(N)=O         0.0

### C6H9NO (±0.18 kcal/mol)

isomer                 ΔH relative to the lowest isomer listed (kcal/mol)
N#C[C@@H]1CC[C@@H]1CO  0.1
N#C[C@@H]1CC[C@H]1CO   0.0

### C11H18N4O3 (±0.3 kcal/mol)

isomer                         ΔH relative to the lowest isomer listed (kcal/mol)
COc1c(OC/C=N/O)cc(N(C)C)nc1CN  0.1
COc1c(OC/C=N\O)cc(N(C)C)nc1CN  0.0

### C10H16O (±0.2 kcal/mol)

isomer                       ΔH relative to the lowest isomer listed (kcal/mol)
O=C[C@H]1CC[C@@H](C2CC2)CC1  1.5
O=C[C@H]1CC[C@H](C2CC2)CC1   0.0